## Conformers (calculated, isolated molecules, atoms numbered as in the SMILES, hydrogens last, from a machine-learned potential, ±0.4 kJ/mol)

### CSC(=O)CC(=O)C(=O)O

conformer: shape | energy above the lowest (kJ/mol)
1: C1-S2-C3-O4 1°; S2-C3-C5-C6 -157°; C3-C5-C6-O7 -115°; C5-C6-C8-O9 6°; C6-C8-O10-H16 0°; hydrogen bond O10-H···O7 2.06 Å | 0.00
2: C1-S2-C3-O4 3°; S2-C3-C5-C6 98°; C3-C5-C6-O7 -3°; C5-C6-C8-O9 1°; C6-C8-O10-H16 0°; hydrogen bond O10-H···O7 2.04 Å | 4.18
3: C1-S2-C3-O4 -4°; S2-C3-C5-C6 -38°; C3-C5-C6-O7 117°; C5-C6-C8-O9 -3°; C6-C8-O10-H16 0°; hydrogen bond O10-H···O7 2.05 Å | 5.44

### CSC(=O)CC(=O)C(C)=O

1: C1-S2-C3-O4 0°; S2-C3-C5-C6 165°; C3-C5-C6-O7 121°; C5-C6-C8-C9 160° | 0.00
2: C1-S2-C3-O4 1°; S2-C3-C5-C6 -160°; C3-C5-C6-O7 -121°; C5-C6-C8-C9 -166° | 0.03
3: C1-S2-C3-O4 -2°; S2-C3-C5-C6 -100°; C3-C5-C6-O7 8°; C5-C6-C8-C9 179° | 5.62
4: C1-S2-C3-O4 -3°; S2-C3-C5-C6 -38°; C3-C5-C6-O7 120°; C5-C6-C8-C9 173° | 5.92

### CSC(=O)CC(=O)C(N)=O

1: C1-S2-C3-O4 -1°; S2-C3-C5-C6 154°; C3-C5-C6-O7 118°; C5-C6-C8-N9 174°; C6-C8-N9-H16 -180° | 0.00
2: C1-S2-C3-O4 3°; S2-C3-C5-C6 98°; C3-C5-C6-O7 -3°; C5-C6-C8-N9 -180°; C6-C8-N9-H16 0° | 3.63
3: C1-S2-C3-O4 -4°; S2-C3-C5-C6 -40°; C3-C5-C6-O7 119°; C5-C6-C8-N9 179°; C6-C8-N9-H16 -180° | 5.31

### CSC(=O)CC(=O)C=O

1: C1-S2-C3-O4 1°; S2-C3-C5-C6 -162°; C3-C5-C6-O7 -118°; C5-C6-C8-O9 11° | 0.00
2: C1-S2-C3-O4 3°; S2-C3-C5-C6 98°; C3-C5-C6-O7 -7°; C5-C6-C8-O9 -1° | 4.41